Calculated conformers (isolated molecules, atoms numbered as in the SMILES, hydrogens last, ±0.004 eV)

**COCCC(=O)NCc1ccc([N+](=O)[O-])cc1**

conformer: shape, relative energy (eV)
- 1: C1-O2-C3-C4 178°; O2-C3-C4-C5 -72°; C3-C4-C5-O6 -132°; C4-C5-N7-C8 -177°; C5-N7-C8-C9 89°; hydrogen bond N7-H···O2 2.02 Å, 0.000
- 2: C1-O2-C3-C4 -177°; O2-C3-C4-C5 72°; C3-C4-C5-O6 129°; C4-C5-N7-C8 177°; C5-N7-C8-C9 -91°; hydrogen bond N7-H···O2 2.02 Å, 0.000
- 3: C1-O2-C3-C4 -179°; O2-C3-C4-C5 -69°; C3-C4-C5-O6 -149°; C4-C5-N7-C8 177°; C5-N7-C8-C9 -92°; hydrogen bond N7-H···O2 2.00 Å, 0.012
- 4: C1-O2-C3-C4 180°; O2-C3-C4-C5 -71°; C3-C4-C5-O6 -143°; C4-C5-N7-C8 176°; C5-N7-C8-C9 -85°; hydrogen bond N7-H···O2 2.02 Å, 0.015

**CC(=O)N[C@H]1CCC[C@]2(S)C[C@H](O)[C@H]12**

- 1: C1-C2-N4-C5 178°; C2-N4-C5-C6 161°; C8-C9-S10-H26 178°; C11-C12-O13-H30 -169°; hydrogen bond O13-H···O3 1.91 Å, 0.000
- 2: C1-C2-N4-C5 -171°; C2-N4-C5-C6 -63°; C8-C9-S10-H26 65°; C11-C12-O13-H30 86°, 0.180
- 3: C1-C2-N4-C5 -175°; C2-N4-C5-C6 82°; C8-C9-S10-H26 176°; C11-C12-O13-H30 80°, 0.198
- 4: C1-C2-N4-C5 175°; C2-N4-C5-C6 160°; C8-C9-S10-H26 170°; C11-C12-O13-H30 177°, 0.205
- 5: C1-C2-N4-C5 170°; C2-N4-C5-C6 80°; C8-C9-S10-H26 -63°; C11-C12-O13-H30 82°, 0.227

**CC(=O)N[C@H]1CCC[C@]2(S)C[C@H](O)[C@@H]12**

- 1: C1-C2-N4-C5 175°; C2-N4-C5-C6 169°; C8-C9-S10-H26 -74°; C11-C12-O13-H30 177°; N4 on C5 axial; S10 on C9 axial; C11 on C9 equatorial; C12 on C14 equatorial, 0.000
- 2: C1-C2-N4-C5 170°; C2-N4-C5-C6 169°; C8-C9-S10-H26 -167°; C11-C12-O13-H30 -179°; N4 on C5 axial; S10 on C9 axial; C11 on C9 equatorial; C12 on C14 equatorial, 0.060
- 3: C1-C2-N4-C5 177°; C2-N4-C5-C6 173°; C8-C9-S10-H26 -69°; C11-C12-O13-H30 -173°; hydrogen bond O13-H···O3 2.18 Å, 0.062
- 4: C1-C2-N4-C5 179°; C2-N4-C5-C6 173°; C8-C9-S10-H26 -69°; C11-C12-O13-H30 -174°; hydrogen bond O13-H···O3 2.19 Å, 0.064
- 5: C1-C2-N4-C5 -175°; C2-N4-C5-C6 87°; C8-C9-S10-H26 40°; C11-C12-O13-H30 174°, 0.248

**CC(=O)N[C@H]1CCC[C@]2(S)C[C@@H](O)[C@H]12**

- 1: C1-C2-N4-C5 -180°; C2-N4-C5-C6 175°; C8-C9-S10-H26 177°; C11-C12-O13-H30 171°; hydrogen bond O13-H···O3 1.98 Å, 0.000
- 2: C1-C2-N4-C5 179°; C2-N4-C5-C6 174°; C8-C9-S10-H26 -58°; C11-C12-O13-H30 171°; hydrogen bond O13-H···O3 1.98 Å, 0.014
- 3: C1-C2-N4-C5 176°; C2-N4-C5-C6 79°; C8-C9-S10-H26 31°; C11-C12-O13-H30 -173°; N4 on C5 axial; S10 on C9 axial; C11 on C9 axial; C12 on C14 axial, 0.123
- 4: C1-C2-N4-C5 172°; C2-N4-C5-C6 152°; C8-C9-S10-H26 -51°; C11-C12-O13-H30 169°; N4 on C5 axial; S10 on C9 axial; C11 on C9 axial; C12 on C14 axial, 0.130
- 5: C1-C2-N4-C5 -179°; C2-N4-C5-C6 79°; C8-C9-S10-H26 66°; C11-C12-O13-H30 52°, 0.177

**CC(=O)N[C@H]1CCC[C@]2(S)C[C@@H](O)[C@@H]12**

- 1: C1-C2-N4-C5 175°; C2-N4-C5-C6 171°; C8-C9-S10-H26 177°; C11-C12-O13-H30 170°; hydrogen bond O13-H···O3 1.99 Å, 0.000
- 2: C1-C2-N4-C5 173°; C2-N4-C5-C6 68°; C8-C9-S10-H26 -88°; C11-C12-O13-H30 34°; N4 on C5 axial; S10 on C9 axial; C11 on C9 equatorial; C12 on C14 equatorial, 0.068
- 3: C1-C2-N4-C5 174°; C2-N4-C5-C6 79°; C8-C9-S10-H26 29°; C11-C12-O13-H30 -74°; N4 on C5 axial; S10 on C9 axial; C11 on C9 equatorial; C12 on C14 equatorial, 0.148
- 4: C1-C2-N4-C5 173°; C2-N4-C5-C6 68°; C8-C9-S10-H26 -81°; C11-C12-O13-H30 34°; hydrogen bond N4-H···O13 2.15 Å, 0.148
- 5: C1-C2-N4-C5 166°; C2-N4-C5-C6 162°; C8-C9-S10-H26 -87°; C11-C12-O13-H30 45°, 0.197

**CN(C)[C@]1(COc2ncc(F)[nH]2)CCCNC1**

- 1: C1-N2-C4-C5 48°; N2-C4-C5-O6 64°; C4-C5-O6-C7 179°; C5-O6-C7-N8 0°; N2 on C4 equatorial; C5 on C4 axial, 0.000
- 2: C1-N2-C4-C5 -170°; N2-C4-C5-O6 -57°; C4-C5-O6-C7 178°; C5-O6-C7-N8 -2°; N2 on C4 equatorial; C5 on C4 axial, 0.024
- 3: C1-N2-C4-C5 176°; N2-C4-C5-O6 -88°; C4-C5-O6-C7 -172°; C5-O6-C7-N8 -1°; N2 on C4 equatorial; C5 on C4 axial, 0.035
- 4: C1-N2-C4-C5 71°; N2-C4-C5-O6 -144°; C4-C5-O6-C7 -104°; C5-O6-C7-N8 8°; N2 on C4 equatorial; C5 on C4 axial; hydrogen bond N16-H···N8 2.21 Å, 0.097
- 5: C1-N2-C4-C5 -46°; N2-C4-C5-O6 -65°; C4-C5-O6-C7 178°; C5-O6-C7-N8 -173°; N2 on C4 equatorial; C5 on C4 axial, 0.130